Geometry and vibrations of O=[N+]([O-])Nc1ccco1, C4H4N2O3, calculated (gas phase, Å, at the energy minimum)

Harmonic vibrations (cm^-1): 61, 90, 108, 328, 408, 466, 560, 612, 638, 743, 761, 787, 836, 871, 894, 898, 974, 983, 1033, 1106, 1190, 1238, 1279, 1355, 1404, 1439, 1543, 1667, 1685, 3267, 3280, 3295, 3576
Zero-point energy: 235.5 kJ/mol
Entropy at 298.15 K (vibrations below 60 cm^-1 counted as 60): 362.1 J/(mol K)
Rotational constants (GHz): 4.852, 1.049, 1.022

13
O=[N+]([O-])Nc1ccco1 C4H4N2O3
O 1.055 0.445 -2.208
N 0.414 1.414 -1.876
O 0.453 2.532 -2.349
N -0.549 1.235 -0.852
C -0.309 0.196 0.038
C -0.880 -1.026 0.157
C -0.208 -1.666 1.243
C 0.714 -0.779 1.691
O 0.672 0.370 0.970
H -0.745 2.150 -0.470
H -1.670 -1.412 -0.461
H -0.386 -2.651 1.636
H 1.440 -0.808 2.482